Effects of one substituent, calculated (gas phase, 298.15 K, ±0.02 eV)

Bond dissociation enthalpy

{"substituent": "hydroxymethyl", "molecule": "CS(=O)(=O)C(N)C(=O)NCCO", "product": "CS(=O)(=O)[CH]C(=O)NCCO + [NH2]", "bond_dissociation_enthalpy_ev": 3.818}
{"substituent": "methoxy", "molecule": "COCNC(=O)C(N)S(C)(=O)=O", "product": "COCNC(=O)[CH]S(C)(=O)=O + [NH2]", "bond_dissociation_enthalpy_ev": 3.901}
{"substituent": "cyano", "molecule": "CS(=O)(=O)C(N)C(=O)NCC#N", "product": "CS(=O)(=O)[CH]C(=O)NCC#N + [NH2]", "bond_dissociation_enthalpy_ev": 3.860}
{"substituent": "amino", "molecule": "CS(=O)(=O)C(N)C(=O)NCN", "product": "CS(=O)(=O)[CH]C(=O)NCN + [NH2]", "bond_dissociation_enthalpy_ev": 3.826}
{"substituent": "formyl", "molecule": "CS(=O)(=O)C(N)C(=O)NCC=O", "product": "CS(=O)(=O)[CH]C(=O)NCC=O + [NH2]", "bond_dissociation_enthalpy_ev": 3.850}
{"substituent": "ethyl", "molecule": "CCCNC(=O)C(N)S(C)(=O)=O", "product": "CCCNC(=O)[CH]S(C)(=O)=O + [NH2]", "bond_dissociation_enthalpy_ev": 3.839}
{"substituent": "fluoro", "molecule": "CS(=O)(=O)C(N)C(=O)NCF", "product": "CS(=O)(=O)[CH]C(=O)NCF + [NH2]", "bond_dissociation_enthalpy_ev": 3.812}
{"substituent": "aminomethyl", "molecule": "CS(=O)(=O)C(N)C(=O)NCCN", "product": "CS(=O)(=O)[CH]C(=O)NCCN + [NH2]", "bond_dissociation_enthalpy_ev": 3.872}
{"substituent": "dimethylamino", "molecule": "CN(C)CNC(=O)C(N)S(C)(=O)=O", "product": "CN(C)CNC(=O)[CH]S(C)(=O)=O + [NH2]", "bond_dissociation_enthalpy_ev": 3.851}
{"substituent": "isopropyl", "molecule": "CC(C)CNC(=O)C(N)S(C)(=O)=O", "product": "CC(C)CNC(=O)[CH]S(C)(=O)=O + [NH2]", "bond_dissociation_enthalpy_ev": 3.832}
{"substituent": "hydroxy", "molecule": "CS(=O)(=O)C(N)C(=O)NCO", "product": "CS(=O)(=O)[CH]C(=O)NCO + [NH2]", "bond_dissociation_enthalpy_ev": 3.822}
{"substituent": "vinyl", "molecule": "C=CCNC(=O)C(N)S(C)(=O)=O", "product": "C=CCNC(=O)[CH]S(C)(=O)=O + [NH2]", "bond_dissociation_enthalpy_ev": 3.853}

Proton affinity

{"substituent": "carbamoyl", "molecule": "CC(=O)c1cccc(C(=O)NCC(N)=O)c1", "product": "CC(=O)c1cccc(C(=[OH+])NCC(N)=O)c1", "proton_affinity_ev": 9.323}
{"substituent": "bromo", "molecule": "CC(=O)c1cccc(C(=O)NCBr)c1", "product": "CC(=O)c1cccc(C(=[OH+])NCBr)c1", "proton_affinity_ev": 9.042}
{"substituent": "methyl", "molecule": "CCNC(=O)c1cccc(C(C)=O)c1", "product": "CCNC(=[OH+])c1cccc(C(C)=O)c1", "proton_affinity_ev": 9.416}
{"substituent": "methoxycarbonyl", "molecule": "COC(=O)CNC(=O)c1cccc(C(C)=O)c1", "product": "COC(=O)CNC(=[OH+])c1cccc(C(C)=O)c1", "proton_affinity_ev": 9.513}
{"substituent": "tert-butyl", "molecule": "CC(=O)c1cccc(C(=O)NCC(C)(C)C)c1", "product": "CC(=O)c1cccc(C(=[OH+])NCC(C)(C)C)c1", "proton_affinity_ev": 9.491}
{"substituent": "hydroxymethyl", "molecule": "CC(=O)c1cccc(C(=O)NCCO)c1", "product": "CC(=O)c1cccc(C(=[OH+])NCCO)c1", "proton_affinity_ev": 9.633}
{"substituent": "aminomethyl", "molecule": "CC(=O)c1cccc(C(=O)NCCN)c1", "product": "CC(=O)c1cccc(C(=[OH+])NCCN)c1", "proton_affinity_ev": 9.647}
{"substituent": "cyano", "molecule": "CC(=O)c1cccc(C(=O)NCC#N)c1", "product": "CC(=O)c1cccc(C(=[OH+])NCC#N)c1", "proton_affinity_ev": 8.912}
{"substituent": "vinyl", "molecule": "C=CCNC(=O)c1cccc(C(C)=O)c1", "product": "C=CCNC(=[OH+])c1cccc(C(C)=O)c1", "proton_affinity_ev": 9.401}
{"substituent": "carboxy", "molecule": "CC(=O)c1cccc(C(=O)NCC(=O)O)c1", "product": "CC(=O)c1cccc(C(=[OH+])NCC(=O)O)c1", "proton_affinity_ev": 9.317}
{"substituent": "acetyl", "molecule": "CC(=O)CNC(=O)c1cccc(C(C)=O)c1", "product": "CC(=O)CNC(=[OH+])c1cccc(C(C)=O)c1", "proton_affinity_ev": 9.397}
{"substituent": "chloro", "molecule": "CC(=O)c1cccc(C(=O)NCCl)c1", "product": "CC(=O)c1cccc(C(=[OH+])NCCl)c1", "proton_affinity_ev": 9.045}

{"substituent": "dimethylamino", "molecule": "C=CCNC(C(=O)O)N(C)C", "product": "C=CC[NH2+]C(C(=O)O)N(C)C", "proton_affinity_ev": 9.783}
{"substituent": "mercapto", "molecule": "C=CCNC(S)C(=O)O", "product": "C=CC[NH2+]C(S)C(=O)O", "proton_affinity_ev": 9.460}
{"substituent": "nitro", "molecule": "C=CCNC(C(=O)O)[N+](=O)[O-]", "product": "C=CC[NH2+]C(C(=O)O)[N+](=O)[O-]", "proton_affinity_ev": 8.979}
{"substituent": "acetamido", "molecule": "C=CCNC(NC(C)=O)C(=O)O", "product": "C=CC[NH2+]C(NC(C)=O)C(=O)O", "proton_affinity_ev": 9.712}
{"substituent": "4-pyridyl", "molecule": "C=CCNC(C(=O)O)c1ccncc1", "product": "C=CC[NH2+]C(C(=O)O)c1ccncc1", "proton_affinity_ev": 9.628}
{"substituent": "H", "molecule": "C=CCNCC(=O)O", "product": "C=CC[NH2+]CC(=O)O", "proton_affinity_ev": 9.650}
{"substituent": "propynyl", "molecule": "C=CCNC(C#CC)C(=O)O", "product": "C=CC[NH2+]C(C#CC)C(=O)O", "proton_affinity_ev": 9.784}